Reaction enthalpies from bond strengths, computed (isolated molecules, 298.15 K, bond dissociation enthalpies in kcal/mol, machine-learned potential, ±0.6 kcal/mol)

CC(C)c1cccc([N+](=O)[O-])c1 + ClCl → CCl + CC(Cl)c1cccc([N+](=O)[O-])c1
Broken: C-C in CC(C)c1cccc([N+](=O)[O-])c1 76.9, Cl-Cl in ClCl 57.8
Formed: C-Cl in CCl 83.6, C-Cl in CC(Cl)c1cccc([N+](=O)[O-])c1 71.7
ΔH = 134.7 - 155.3 = -20.6 kcal/mol

CCc1cccc(C(=O)OC)c1 + [H][H] → COC(=O)c1ccccc1 + CC
Broken: C-C in CCc1cccc(C(=O)OC)c1 102.6, H-H in [H][H] 104.1
Formed: C-H in COC(=O)c1ccccc1 112.9, C-H in CC 101.0
ΔH = 206.7 - 213.9 = -7.2 kcal/mol

CCc1cccc(C(F)(F)F)c1 + Br → CBr + Cc1cccc(C(F)(F)F)c1
Broken: C-C in CCc1cccc(C(F)(F)F)c1 77.9, Br-H in Br 87.2
Formed: C-Br in CBr 70.2, C-H in Cc1cccc(C(F)(F)F)c1 89.9
ΔH = 165.1 - 160.1 = 5.0 kcal/mol

CN(C)c1cccc(C2CC2)c1 + F → Fc1cccc(C2CC2)c1 + CNC
Broken: C-N in CN(C)c1cccc(C2CC2)c1 94.1, F-H in F 136.3
Formed: C-F in Fc1cccc(C2CC2)c1 126.6, N-H in CNC 93.8
ΔH = 230.4 - 220.4 = 10.0 kcal/mol